Bond strengths (computed, isolated molecules, 298.15 K, machine-learned potential, ±2 kJ/mol)

**C#CCC(=O)OCCC**

bond: radicals formed, bond dissociation enthalpy (kJ/mol)
C-C: [C]#C + [CH2]C(=O)OCCC, 497.3
C-C: C#C[CH2] + CCCO[C]=O, 332.3
C-O: C#CC[C]=O + CCC[O], 418.1
C-O: C#CCC([O])=O + [CH2]CC, 377.1
C-C: C#CCC(=O)O[CH2] + [CH2]C (ethyl radical), 374.7
C-C: C#CCC(=O)OC[CH2] + [CH3] (methyl radical), 379.7
C-H: [C]#CCC(=O)OCCC + [H] (hydrogen atom), 559.4
C-H: C#C[CH]C(=O)OCCC + [H] (hydrogen atom), 358.8
C-H: C#CCC(=O)O[CH]CC + [H] (hydrogen atom), 412.6
C-H: C#CCC(=O)OC[CH]C + [H] (hydrogen atom), 415.5
C-H: C#CCC(=O)OCC[CH2] + [H] (hydrogen atom), 425.7

**O=C(O)c1ccc(Cl)[nH]1**

C-O: O=[C]c1ccc(Cl)[nH]1 + [OH] (hydroxyl radical), 459.4
C-C: O=[C]O + Clc1cc[c][nH]1, 491.9
C-Cl: O=C(O)c1cc[c][nH]1 + [Cl] (chlorine atom), 423.6
O-H: [O]C(=O)c1ccc(Cl)[nH]1 + [H] (hydrogen atom), 467.0
C-H: O=C(O)c1[c]cc(Cl)[nH]1 + [H] (hydrogen atom), 503.7
C-H: O=C(O)c1c[c]c(Cl)[nH]1 + [H] (hydrogen atom), 506.2
N-H: O=C(O)C1=CC=C(Cl)[N]1 + [H] (hydrogen atom), 399.0

**COC(=O)c1ccc(OC)nn1**

C-O: [CH3] (methyl radical) + COc1ccc(C([O])=O)nn1, 369.3
C-O: C[O] (methoxy radical) + COc1ccc([C]=O)nn1, 420.8
C-C: CO[C]=O + COc1cc[c]nn1, 427.3
C-O: COC(=O)c1cc[c]nn1 + C[O] (methoxy radical), 445.9
C-O: COC(=O)c1ccc([O])nn1 + [CH3] (methyl radical), 326.1
C-H: [CH2]OC(=O)c1ccc(OC)nn1 + [H] (hydrogen atom), 415.6
C-H: COC(=O)c1[c]cc(OC)nn1 + [H] (hydrogen atom), 475.9
C-H: COC(=O)c1c[c]c(OC)nn1 + [H] (hydrogen atom), 473.7
C-H: [CH2]Oc1ccc(C(=O)OC)nn1 + [H] (hydrogen atom), 415.7

**Clc1ccccc1-c1ccccc1**

C-Cl: [Cl] (chlorine atom) + [c]1ccccc1-c1ccccc1, 397.5
C-C: Clc1[c]cccc1 + [c]1ccccc1 (phenyl radical), 493.1
C-H: Clc1[c]cccc1-c1ccccc1 + [H] (hydrogen atom), 477.5
C-H: Clc1c[c]ccc1-c1ccccc1 + [H] (hydrogen atom), 473.2
C-H: Clc1cc[c]cc1-c1ccccc1 + [H] (hydrogen atom), 473.9
C-H: Clc1ccc[c]c1-c1ccccc1 + [H] (hydrogen atom), 472.6
C-H: Clc1ccccc1-c1[c]cccc1 + [H] (hydrogen atom), 471.9
C-H: Clc1ccccc1-c1c[c]ccc1 + [H] (hydrogen atom), 471.4
C-H: Clc1ccccc1-c1cc[c]cc1 + [H] (hydrogen atom), 472.3